Heats of reaction, calculated (isolated molecules, 298.15 K, machine-learned potential, ±0.04 eV)

{"reaction": "CN(C)c1ccc2cc(O)oc2c1 + ClCl → CN(C)c1cc(Cl)c2cc(O)oc2c1 + Cl", "reaction_enthalpy_ev": -1.302}
{"reaction": "CN(C)c1ccc2cc(O)oc2c1 + O[N+](=O)[O-] → CN(C)c1ccc2cc(O)oc2c1[N+](=O)[O-] + O", "reaction_enthalpy_ev": -0.972}
{"reaction": "CN(C)c1ccc2cc(S(C)(=O)=O)oc2c1 + O[N+](=O)[O-] → CN(C)c1ccc2cc(S(C)(=O)=O)oc2c1[N+](=O)[O-] + O", "reaction_enthalpy_ev": -0.881}
{"reaction": "CN(C)c1ccc2cc(S(C)(=O)=O)oc2c1 + O[N+](=O)[O-] → CN(C)c1cc([N+](=O)[O-])c2cc(S(C)(=O)=O)oc2c1 + O", "reaction_enthalpy_ev": -1.286}
{"reaction": "CN(C)c1ccc2cc([N+](=O)[O-])oc2c1 + ClCl → CN(C)c1cc2oc([N+](=O)[O-])cc2cc1Cl + Cl", "reaction_enthalpy_ev": -1.115}
{"reaction": "CN(C)c1ccc2cc([N+](=O)[O-])oc2c1 + O[N+](=O)[O-] → CN(C)c1ccc2c([N+](=O)[O-])c([N+](=O)[O-])oc2c1 + O", "reaction_enthalpy_ev": -0.768}